Computed forces (±0.009 eV/Å), one bond to hydrogen stretched or pressed. Atoms in the order of the SMILES, hydrogens last

molecule                        bond    relaxed length (Å)  length (Å)  force on H, away from its neighbour (eV/Å)  energy above the relaxed shape (eV)
C#CC[C@H](N)C(=O)NC[S@](C)=O    C9–H20  1.089               1.306       -4.024                                      0.535
C[S@](=O)[C@@H](CN)C[C@@H]1CO1  N6–H17  1.013               1.316       -5.271                                      1.097